# Enthalpies of isomers, calculated (isolated molecules, 298.15 K, from a machine-learned potential, ±0.2 kcal/mol)

## C13H21N2O3PS

isomer: ΔH relative to the lowest isomer listed (kcal/mol)
C[P@](CNO)c1ccc2c(n1)CCC[C@@H](S(C)(=O)=O)C2: 0.0
C[P@](CNO)c1ccc2c(n1)CCC[C@H](S(C)(=O)=O)C2: 0.0

## C10H13N

C/C(N)=C/c1ccc(C)cc1: 0.0
C/C(N)=C\c1ccc(C)cc1: 2.4

## C8H17N

CCC/C=C/CN(C)C: 0.0
CCC/C=C\CN(C)C: 1.3